Bonds broken and formed (calculated, gas phase, 298.15 K, bond dissociation enthalpies in kJ/mol, machine-learned potential, ±2 kJ/mol)

ON1CCOC(S)C1 + hydrogen chloride, Cl → ON1CCOC(Cl)C1 + hydrogen sulfide, S; broken C-S in ON1CCOC(S)C1 305.9, Cl-H in hydrogen chloride, Cl 431.1; formed C-Cl in ON1CCOC(Cl)C1 350.8, S-H in hydrogen sulfide, S 380.5; ΔH 737.0 - 731.3 = 5.7 kJ/mol